**Conformers, calculated (gas phase, atoms numbered as in the SMILES, hydrogens last, from a machine-learned potential, ±0.1 kcal/mol)**

O=C1C[C@H](c2ccccc2)CN1C1CC1

{"conformer": "1", "shape": "C3-C4-C5-C6 -59°; C11-N12-C13-C14 69°", "relative_energy_kcal_per_mol": 0.00}
{"conformer": "2", "shape": "C3-C4-C5-C6 -56°; C11-N12-C13-C14 -130°", "relative_energy_kcal_per_mol": 0.65}
{"conformer": "3", "shape": "C3-C4-C5-C6 26°; C11-N12-C13-C14 138°", "relative_energy_kcal_per_mol": 0.72}
{"conformer": "4", "shape": "C3-C4-C5-C6 -157°; C11-N12-C13-C14 -62°", "relative_energy_kcal_per_mol": 1.33}
{"conformer": "5", "shape": "C3-C4-C5-C6 -57°; C11-N12-C13-C14 162°", "relative_energy_kcal_per_mol": 2.23}

CN(C)c1cc(N)c(C/C=N/O)c2[nH]cnc12

{"conformer": "1", "shape": "C1-N2-C4-C5 138°; C5-C6-N7-H25 23°; C6-C8-C9-C10 -114°; C8-C9-C10-N11 -104°; C10-N11-O12-H30 177°", "relative_energy_kcal_per_mol": 0.00}
{"conformer": "2", "shape": "C1-N2-C4-C5 138°; C5-C6-N7-H25 18°; C6-C8-C9-C10 113°; C8-C9-C10-N11 102°; C10-N11-O12-H30 -177°", "relative_energy_kcal_per_mol": 0.01}
{"conformer": "3", "shape": "C1-N2-C4-C5 -137°; C5-C6-N7-H25 147°; C6-C8-C9-C10 77°; C8-C9-C10-N11 -108°; C10-N11-O12-H30 179°", "relative_energy_kcal_per_mol": 0.39}
{"conformer": "4", "shape": "C1-N2-C4-C5 -171°; C5-C6-N7-H25 17°; C6-C8-C9-C10 79°; C8-C9-C10-N11 -106°; C10-N11-O12-H30 178°", "relative_energy_kcal_per_mol": 3.27}

CN(C)c1cc(N)c(C/C=N\O)c2[nH]cnc12

{"conformer": "1", "shape": "C1-N2-C4-C5 1°; C5-C6-N7-H25 144°; C6-C8-C9-C10 -106°; C8-C9-C10-N11 -108°; C10-N11-O12-H30 -175°; hydrogen bond N14-H···O12 2.04 Å", "relative_energy_kcal_per_mol": 0.00}
{"conformer": "2", "shape": "C1-N2-C4-C5 138°; C5-C6-N7-H25 22°; C6-C8-C9-C10 -107°; C8-C9-C10-N11 -107°; C10-N11-O12-H30 -175°; hydrogen bond N14-H···O12 2.04 Å", "relative_energy_kcal_per_mol": 0.11}